Electron affinities of radicals, calculated (gas phase, 298.15 K, machine-learned potential, ±2 kJ/mol)

{"radical": "[CH2]C(=O)C(=S)Cc1ccc(F)cc1", "anion": "[CH2-]C(=O)C(=S)Cc1ccc(F)cc1", "electron_affinity_kj_per_mol": 254}
{"radical": "CC(C)(C)c1cnc(C([O])=O)cn1", "anion": "CC(C)(C)c1cnc(C(=O)[O-])cn1", "electron_affinity_kj_per_mol": 362}
{"radical": "COc1cccnc1C([O])=O", "anion": "COc1cccnc1C(=O)[O-]", "electron_affinity_kj_per_mol": 346}